**Isomers, calculated (isolated molecules, 298.15 K)**

C4H6N2O6 (±2 kJ/mol):

isomer	relative enthalpy (kJ/mol)
N[C@@H](C(=O)OCC(=O)O)[N+](=O)[O-]	0
NC(=O)COC(=O)[C@@H](O)[N+](=O)[O-]	2
CC(=O)O[C@@H](N[N+](=O)[O-])C(=O)O	35
O=C(O)COC(=O)CN[N+](=O)[O-]	40
CC(=O)NCC(=O)OO[N+](=O)[O-]	338
O=[N+]([O-])O[C@@H]1C[C@@H]([N+](=O)[O-])CO1	441

C9H14NOP (±2 kJ/mol):

isomer	relative enthalpy (kJ/mol)
CCOc1ccc(P(C)C)cn1	0
C[P@@](CCCO)c1ccncc1	29

C19H24N2S3 (±1.4 kJ/mol):

isomer	relative enthalpy (kJ/mol)
CSc1cncc2c1C[C@@H]2N(C)[C@]1(C#C[C@H]2CCCS2)CCCS1	0
CSc1cncc2c1C[C@@H]2N(C)[C@]1(C#C[C@@H]2CCCS2)CCCS1	1
CSc1cncc2c1C[C@@H]2N(C)[C@@]1(C#C[C@@H]2CCCS2)CCCS1	5
CSc1cncc2c1C[C@@H]2N(C)[C@@]1(C#C[C@H]2CCCS2)CCCS1	6

C9H14F3NO (±1 kJ/mol):

isomer	relative enthalpy (kJ/mol)
FC(F)(F)O[C@@]12CCC[C@@H]1CNCC2	0
FC(F)(F)O[C@@]12CCC[C@H]1CNCC2	5